# Reaction enthalpies from bond strengths, calculated (gas phase, 298.15 K, bond dissociation enthalpies in kJ/mol, ±2 kJ/mol)

CC(C)(C)c1cc(C(N)=O)ccn1 + Cl (hydrogen chloride) → NC(=O)c1ccnc(Cl)c1 + CC(C)C (isobutane); broken C-C in CC(C)(C)c1cc(C(N)=O)ccn1 404.0, Cl-H in Cl (hydrogen chloride) 431.1; formed C-Cl in NC(=O)c1ccnc(Cl)c1 387.9, C-H in CC(C)C (isobutane) 404.9; ΔH 835.1 - 792.8 = 42.3 kJ/mol

NCc1nc(O)c[nH]1 + F (hydrogen fluoride) → NCc1nc(F)c[nH]1 + O (water); broken C-O in NCc1nc(O)c[nH]1 489.5, F-H in F (hydrogen fluoride) 570.3; formed C-F in NCc1nc(F)c[nH]1 542.8, O-H in O (water) 496.4; ΔH 1059.8 - 1039.2 = 20.6 kJ/mol